Effects of one substituent (calculated, isolated molecules, 298.15 K, machine-learned potential, ±0.6 kcal/mol)

Deprotonation enthalpy

substituent: molecule | product | deprotonation enthalpy (kcal/mol)
- nitro: CN(C)C(NC(=O)c1ccccc1)[N+](=O)[O-] | CN(C)[C-](NC(=O)c1ccccc1)[N+](=O)[O-] | 347.3
- formyl: CN(C)C(C=O)NC(=O)c1ccccc1 | CN(C)[C-](C=O)NC(=O)c1ccccc1 | 350.6
- acetyl: CC(=O)C(NC(=O)c1ccccc1)N(C)C | CC(=O)[C-](NC(=O)c1ccccc1)N(C)C | 354.0
- carboxy: CN(C)C(NC(=O)c1ccccc1)C(=O)O | CN(C)[C-](NC(=O)c1ccccc1)C(=O)O | 357.0
- cyano: CN(C)C(C#N)NC(=O)c1ccccc1 | CN(C)[C-](C#N)NC(=O)c1ccccc1 | 361.1
- methoxycarbonyl: COC(=O)C(NC(=O)c1ccccc1)N(C)C | COC(=O)[C-](NC(=O)c1ccccc1)N(C)C | 362.6
- carbamoyl: CN(C)C(NC(=O)c1ccccc1)C(N)=O | CN(C)[C-](NC(=O)c1ccccc1)C(N)=O | 363.5
- methylsulfonyl: CN(C)C(NC(=O)c1ccccc1)S(C)(=O)=O | CN(C)[C-](NC(=O)c1ccccc1)S(C)(=O)=O | 364.4

Proton affinity

substituent: molecule | product | proton affinity (kcal/mol)
- H: CSC(=O)Cc1ccco1 | C[SH+]C(=O)Cc1ccco1 | 193.0
- 4-pyridyl: O=C(Cc1ccco1)SCc1ccncc1 | O=C(Cc1ccco1)[SH+]Cc1ccncc1 | 193.4
- phenyl: O=C(Cc1ccco1)SCc1ccccc1 | O=C(Cc1ccco1)[SH+]Cc1ccccc1 | 195.9
- cyclopropyl: O=C(Cc1ccco1)SCC1CC1 | O=C(Cc1ccco1)[SH+]CC1CC1 | 196.4
- oxiranyl: O=C(Cc1ccco1)SCC1CO1 | O=C(Cc1ccco1)[SH+]CC1CO1 | 196.7
- 2-oxopropyl: CC(=O)CCSC(=O)Cc1ccco1 | CC(=O)CC[SH+]C(=O)Cc1ccco1 | 201.0